Enthalpies of isomers of C11H13F4N2O3PS (calculated, isolated molecules, 298.15 K, machine-learned potential, ±0.014 eV)

isomer: ΔH relative to the lowest isomer listed (eV)
- CP(C)CC(=O)Nc1nc2c(o1)CS[C@H](OC(F)(F)F)[C@@H]2F: 0.072
- CP(C)CC(=O)Nc1nc2c(o1)CS[C@H](OC(F)(F)F)[C@H]2F: 0.000